Calculated bond dissociation enthalpies of CCC1CC(=O)N(C(N)=O)C1 (isolated molecules, 298.15 K, ±0.5 kcal/mol)

| bond | radicals formed | bond dissociation enthalpy (kcal/mol) |
| --- | --- | --- |
| N-H | CCC1CC(=O)N(C([NH])=O)C1 + [H] | 115.6 |
| C-N | CCC1CC(=O)N([C]=O)C1 + [NH2] | 105.4 |
| C-N | CCC1C[N]C(=O)C1 + N[C]=O | 103.9 |
| C-H | [CH2]CC1CC(=O)N(C(N)=O)C1 + [H] | 101.8 |
| C-H | C[CH]C1CC(=O)N(C(N)=O)C1 + [H] | 99.2 |
| C-H | CC[C]1CC(=O)N(C(N)=O)C1 + [H] | 96.7 |
| C-H | CCC1[CH]N(C(N)=O)C(=O)C1 + [H] | 95.4 |
| C-H | CCC1[CH]C(=O)N(C(N)=O)C1 + [H] | 94.6 |
| C-C | [CH3] + [CH2]C1CC(=O)N(C(N)=O)C1 | 90.1 |
| C-C | [CH2]C + NC(=O)N1C[CH]CC1=O | 87.4 |